Computed enthalpies of isomers of C7H11NO4 (gas phase, 298.15 K, machine-learned potential, ±0.2 kcal/mol)

isomer: enthalpy above the lowest of these (kcal/mol)
COC/C=N/C(=O)CC(=O)OC: 0.0
COC/C=N\C(=O)CC(=O)OC: 0.2